Distorted molecules: calculated positions (Å) and forces (kcal/mol/Å, ±0.2); atoms in the order of the SMILES, hydrogens last

C#CNC(=S)Nc1ccc(C(F)(F)F)cc1

Energy above the relaxed shape: 11.9 kcal/mol

23
positions, forces
C 2.863 2.122 -3.123 1.0 -4.4 -36.6
C 2.714 2.462 -1.978 5.8 1.1 -3.8
N 2.576 2.769 -0.679 35.0 33.6 -24.2
C 1.754 2.123 0.141 -33.1 -22.9 90.1
S 1.722 2.617 1.779 -0.1 -5.6 -30.5
N 1.057 1.075 -0.378 65.4 60.1 -62.8
C 0.144 0.207 0.081 -39.4 -31.7 13.6
C -0.566 -0.490 -0.905 -39.2 -44.7 45.0
C -1.544 -1.481 -0.503 52.9 50.7 -16.3
C -1.742 -1.711 0.834 -3.7 7.2 18.8
C -2.737 -2.729 1.264 2.8 -0.9 -13.0
F -2.179 -3.919 1.414 11.7 -23.4 -3.3
F -3.291 -2.461 2.425 -13.9 13.2 18.9
F -3.708 -2.865 0.357 -7.3 -1.2 -2.5
C -1.049 -1.000 1.814 20.4 21.3 -34.2
C -0.097 -0.022 1.431 -25.0 -29.4 21.7
H 2.945 1.921 -4.201 -2.1 4.2 30.8
H 3.156 3.523 -0.265 -19.1 -21.5 -7.9
H 1.240 1.004 -1.393 -7.1 -3.6 17.8
H -0.374 -0.331 -1.933 2.8 5.0 -19.5
H -2.082 -2.003 -1.248 -10.3 -10.0 -12.5
H -1.252 -1.190 2.841 -0.2 -0.6 13.9
H 0.429 0.505 2.205 2.7 3.6 -3.3

CN(C)[C@@H](O)[C@@H](O)CCCl

Energy above the relaxed shape: 3.4 kcal/mol

24
positions, forces
C 1.663 0.003 -2.059 -0.6 0.0 0.5
N 1.417 -0.057 -0.624 0.2 0.0 -0.3
C 2.222 -1.118 -0.026 0.1 -0.2 -0.5
C 0.008 -0.164 -0.333 0.6 -0.8 -0.3
O -0.488 -1.461 -0.639 0.7 0.4 0.3
C -0.243 0.185 1.130 0.2 -1.4 -1.7
O 0.297 1.468 1.388 -0.6 0.1 0.5
C -1.709 0.211 1.534 1.8 -23.6 -76.4
C -2.581 1.166 0.741 0.3 -1.1 -2.3
Cl -3.189 0.432 -0.790 -0.2 0.4 0.2
H 1.086 0.818 -2.494 0.1 -0.1 0.0
H 1.390 -0.930 -2.564 0.1 0.2 0.0
H 2.719 0.197 -2.231 0.2 0.1 -0.2
H 1.957 -2.106 -0.415 0.2 0.0 -0.1
H 3.269 -0.922 -0.250 -0.3 0.0 0.1
H 2.107 -1.127 1.054 0.0 0.1 0.4
H -0.490 0.582 -0.957 -0.2 0.1 0.0
H -1.409 -1.362 -0.898 -0.4 0.1 0.0
H 0.246 -0.572 1.752 -0.2 0.2 0.1
H 1.098 1.512 0.850 0.3 0.1 -0.2
H -2.125 -0.795 1.502 0.2 -0.4 -1.5
H -1.733 0.513 2.491 -2.1 25.6 81.0
H -2.038 2.064 0.461 -0.2 -0.1 0.2
H -3.474 1.436 1.293 -0.1 0.2 0.3